Relaxed molecules: calculated positions (Å); atoms in the order of the SMILES, hydrogens last

atom x y z
C1 2.935 -3.712 0.395
C2 1.612 -3.650 0.515
C3 0.852 -2.602 1.282
S4 1.782 -1.082 1.641
C5 1.951 -0.469 0.004
C6 1.358 0.650 -0.415
O7 0.600 1.425 0.409
C8 -0.439 2.118 -0.176
C9 -1.125 1.631 -1.281
C10 -2.190 2.370 -1.791
C11 -2.568 3.567 -1.198
C12 -1.877 4.031 -0.082
C13 -0.808 3.310 0.433
C14 -0.519 -2.334 0.637
N15 -1.154 -1.211 1.048
O16 -1.018 -3.136 -0.130
H17 3.582 -2.966 0.839
H18 3.396 -4.521 -0.153
H19 0.981 -4.399 0.055
H20 0.626 -2.991 2.281
H21 2.584 -1.008 -0.686
H22 1.487 1.025 -1.424
H23 -0.849 0.684 -1.724
H24 -2.728 1.996 -2.651
H25 -3.397 4.132 -1.598
H26 -2.165 4.960 0.387
H27 -0.255 3.653 1.295
H28 -0.631 -0.476 1.491
H29 -2.024 -0.993 0.597

Bonds of each atom but hydrogen, with their lengths:
C1: C2 1.330, H17 1.083, H18 1.080
C2: C1 1.330, C3 1.505, H19 1.082
C3: C2 1.505, S4 1.818, C14 1.539, H20 1.096
S4: C3 1.818, C5 1.756
C5: S4 1.756, C6 1.334, H21 1.080
C6: C5 1.334, O7 1.362, H22 1.084
O7: C6 1.362, C8 1.379
C8: O7 1.379, C9 1.389, C13 1.388
C9: C8 1.389, C10 1.393, H23 1.081
C10: C9 1.393, C11 1.388, H24 1.081
C11: C10 1.388, C12 1.392, H25 1.080
C12: C11 1.392, C13 1.388, H26 1.080
C13: C8 1.388, C12 1.388, H27 1.080
C14: C3 1.539, N15 1.354, O16 1.217
N15: C14 1.354, H28 1.005, H29 1.004
O16: C14 1.217

Double bonds: C1=C2, C5=C6, C14=O16
Aromatic bonds: C8:C9, C8:C13, C9:C10, C10:C11, C11:C12, C12:C13

SMILES: C=C[C@@H](S/C=C\Oc1ccccc1)C(N)=O


atom x y z
C1 0.112 -1.855 0.490
C2 -0.268 -0.630 0.850
C3 0.174 0.044 2.114
C4 -1.188 0.174 0.006
O5 -1.531 -0.312 -1.278
C6 -0.739 0.902 -1.200
Si7 1.007 0.826 -1.880
H8 0.783 -2.433 1.110
H9 -0.243 -2.292 -0.432
H10 -0.685 0.327 2.725
H11 0.814 -0.610 2.702
H12 0.725 0.960 1.893
H13 -2.025 0.618 0.541
H14 -1.319 1.790 -1.443
H15 0.985 1.343 -3.262
H16 1.521 -0.551 -1.874
H17 1.876 1.700 -1.065

Bonds of each atom but hydrogen, with their lengths:
C1: C2 1.332, H8 1.081, H9 1.080
C2: C1 1.332, C3 1.499, C4 1.485
C3: C2 1.499, H10 1.091, H11 1.088, H12 1.092
C4: C2 1.485, O5 1.415, C6 1.479, H13 1.088
O5: C4 1.415, C6 1.452
C6: C4 1.479, O5 1.452, Si7 1.875, H14 1.088
Si7: C6 1.875, H15 1.476, H16 1.470, H17 1.478

Double bond: C1=C2

SMILES: C=C(C)[C@@H]1O[C@@H]1[SiH3]


atom x y z
C1 -1.687 -2.412 1.710
C2 -1.597 -1.330 1.188
C3 -1.472 -0.021 0.559
C4 -0.027 0.490 0.514
C5 0.882 -0.390 -0.336
C6 0.477 -0.471 -1.781
C7 1.004 -1.603 -2.615
C8 -0.451 -1.566 -2.235
O9 -0.171 1.795 -0.008
C10 1.042 2.507 -0.183
O11 0.586 0.513 1.778
C12 -0.128 1.202 2.790
H13 -1.771 -3.365 2.172
H14 -2.080 0.712 1.088
H15 -1.839 -0.061 -0.465
H16 0.878 -1.387 0.110
H17 1.900 -0.010 -0.236
H18 0.365 0.479 -2.286
H19 1.631 -2.330 -2.119
H20 1.265 -1.402 -3.643
H21 -1.168 -1.340 -3.009
H22 -0.790 -2.267 -1.486
H23 1.601 2.143 -1.048
H24 1.672 2.438 0.704
H25 0.766 3.543 -0.353
H26 -0.455 2.185 2.446
H27 0.560 1.321 3.621
H28 -0.993 0.627 3.126

Bonds of each atom but hydrogen, with their lengths:
C1: C2 1.205, H13 1.062
C2: C1 1.205, C3 1.458
C3: C2 1.458, C4 1.533, H14 1.089, H15 1.089
C4: C3 1.533, C5 1.524, O9 1.413, O11 1.405
C5: C4 1.524, C6 1.503, H16 1.092, H17 1.091
C6: C5 1.503, C7 1.502, C8 1.505, H18 1.082
C7: C6 1.502, C8 1.504, H19 1.081, H20 1.079
C8: C6 1.505, C7 1.504, H21 1.079, H22 1.080
O9: C4 1.413, C10 1.417
C10: O9 1.417, H23 1.092, H24 1.090, H25 1.086
O11: C4 1.405, C12 1.417
C12: O11 1.417, H26 1.092, H27 1.085, H28 1.092

Triple bond: C1#C2

SMILES: C#CCC(CC1CC1)(OC)OC


atom x y z
O1 1.067 0.251 -2.857
N2 1.050 -0.604 -1.982
O3 0.443 -1.655 -2.005
C4 1.819 -0.277 -0.761
C5 1.293 0.872 0.031
C6 -0.135 0.644 0.459
C7 -0.417 -0.133 1.582
C8 -1.728 -0.381 1.965
C9 -2.763 0.153 1.209
Cl10 -4.401 -0.149 1.680
C11 -2.508 0.924 0.085
C12 -1.189 1.166 -0.284
N13 2.863 -0.921 -0.441
O14 3.176 -1.921 -1.349
H15 1.951 0.992 0.890
H16 1.362 1.769 -0.584
H17 0.395 -0.552 2.162
H18 -1.950 -0.979 2.835
H19 -3.328 1.327 -0.491
H20 -0.983 1.764 -1.162
H21 3.983 -2.292 -0.983

Bonds of each atom but hydrogen, with their lengths:
O1: N2 1.223
N2: O1 1.223, O3 1.214, C4 1.480
O3: N2 1.214
C4: N2 1.480, C5 1.491, N13 1.268
C5: C4 1.491, C6 1.508, H15 1.089, H16 1.090
C6: C5 1.508, C7 1.394, C12 1.391
C7: C6 1.394, C8 1.388, H17 1.082
C8: C7 1.388, C9 1.388, H18 1.079
C9: C8 1.388, Cl10 1.731, C11 1.387
Cl10: C9 1.731
C11: C9 1.387, C12 1.391, H19 1.080
C12: C6 1.391, C11 1.391, H20 1.082
N13: C4 1.268, O14 1.387
O14: N13 1.387, H21 0.961

Double bonds: O1=N2, C4=N13
Aromatic bonds: C6:C7, C6:C12, C7:C8, C8:C9, C9:C11, C11:C12

SMILES: O=[N+]([O-])/C(Cc1ccc(Cl)cc1)=N\O